# Computed conformers of NCC(=O)c1ccco1 (isolated molecules, atoms numbered as in the SMILES, hydrogens last, ±0.4 kJ/mol)

conformer	shape	relative energy (kJ/mol)
1	H10-N1-C2-C3 -57°; N1-C2-C3-O4 0°; C2-C3-C5-C6 180°	0.0
2	H10-N1-C2-C3 147°; N1-C2-C3-O4 -13°; C2-C3-C5-C6 177°	3.5
3	H10-N1-C2-C3 -58°; N1-C2-C3-O4 0°; C2-C3-C5-C6 0°	5.0
4	H10-N1-C2-C3 -31°; N1-C2-C3-O4 18°; C2-C3-C5-C6 5°	9.0
5	H10-N1-C2-C3 -80°; N1-C2-C3-O4 -119°; C2-C3-C5-C6 -177°	13.1